Isomers, computed (isolated molecules, 298.15 K)

C6H6N4O2S (±2 kJ/mol)

isomer	relative enthalpy (kJ/mol)
O=S(=O)(c1ccc[nH]1)c1ncn[nH]1	0.0
CS(=O)(=O)c1cc2nn[nH]c2cn1	27.4

C14H20N2O2S (±1.2 kJ/mol)

isomer	relative enthalpy (kJ/mol)
O=S(=O)(Nc1ccccc1)[C@@H]1NCC[C@@H]2CCC[C@H]21	0.0
O=S(=O)(Nc1ccccc1)[C@@H]1NCC[C@H]2CCC[C@H]21	2.1
O=S(=O)(Nc1ccccc1)[C@@H]1NCC[C@H]2CCC[C@@H]21	10.3
O=S(=O)(Nc1ccccc1)[C@@H]1NCC[C@@H]2CCC[C@@H]21	12.5

C14H25NS (±1.1 kJ/mol)

isomer	relative enthalpy (kJ/mol)
C1CCC(NC[C@@]23CCC[C@H]2CCSC3)C1	1.5
C1CCC(NC[C@@]23CCC[C@@H]2CCSC3)C1	0.0